Computed conformers (isolated molecules, atoms numbered as in the SMILES, hydrogens last, machine-learned potential, ±0.1 kcal/mol):

COc1ccc(CC(O)(O)C=O)cc1

conformer: shape, ΔE (kcal/mol)
- 1: C1-O2-C3-C4 -1°; C5-C6-C7-C8 -99°; C6-C7-C8-O9 56°; C7-C8-O9-H22 -51°; C7-C8-O10-H23 -143°; hydrogen bond O10-H···O12 2.12 Å, 0.00
- 2: C1-O2-C3-C4 1°; C5-C6-C7-C8 -102°; C6-C7-C8-O9 -69°; C7-C8-O9-H22 127°; C7-C8-O10-H23 155°; hydrogen bond O9-H···O12 2.01 Å, 0.08
- 3: C1-O2-C3-C4 -180°; C5-C6-C7-C8 102°; C6-C7-C8-O9 -168°; C7-C8-O9-H22 -155°; C7-C8-O10-H23 -128°; hydrogen bond O10-H···O12 2.01 Å, 0.12
- 4: C1-O2-C3-C4 0°; C5-C6-C7-C8 -104°; C6-C7-C8-O9 176°; C7-C8-O9-H22 -123°; C7-C8-O10-H23 -156°; hydrogen bond O9-H···O12 2.01 Å, 0.93

C=C(CO/C=C/CCl)OC(C)=O

- 1: C1-C2-C3-O4 -143°; C2-C3-O4-C5 73°; C3-O4-C5-C6 -1°; C5-C6-C7-Cl8 -112°; C1-C2-O9-C10 -126°, 0.00
- 2: C1-C2-C3-O4 143°; C2-C3-O4-C5 -72°; C3-O4-C5-C6 0°; C5-C6-C7-Cl8 -111°; C1-C2-O9-C10 125°, 0.06
- 3: C1-C2-C3-O4 12°; C2-C3-O4-C5 74°; C3-O4-C5-C6 -175°; C5-C6-C7-Cl8 -113°; C1-C2-O9-C10 -106°, 0.36
- 4: C1-C2-C3-O4 140°; C2-C3-O4-C5 -60°; C3-O4-C5-C6 178°; C5-C6-C7-Cl8 111°; C1-C2-O9-C10 134°, 0.93
- 5: C1-C2-C3-O4 116°; C2-C3-O4-C5 178°; C3-O4-C5-C6 0°; C5-C6-C7-Cl8 -113°; C1-C2-O9-C10 -30°, 1.04

C=C(CO/C=C\CCl)OC(C)=O

- 1: C1-C2-C3-O4 129°; C2-C3-O4-C5 99°; C3-O4-C5-C6 -155°; C5-C6-C7-Cl8 117°; C1-C2-O9-C10 125°, 0.00
- 2: C1-C2-C3-O4 10°; C2-C3-O4-C5 75°; C3-O4-C5-C6 -165°; C5-C6-C7-Cl8 98°; C1-C2-O9-C10 -108°, 0.25
- 3: C1-C2-C3-O4 -12°; C2-C3-O4-C5 -76°; C3-O4-C5-C6 179°; C5-C6-C7-Cl8 110°; C1-C2-O9-C10 107°, 0.89